**Bonds broken and formed (calculated, gas phase, 298.15 K, bond dissociation enthalpies in kJ/mol, from a machine-learned potential, ±2 kJ/mol)**

N#CCC(=O)C=CCC=O + OO -> N#CCC(=O)C=CCC(=O)O + O
Broken: C-H in N#CCC(=O)C=CCC=O 375.7, O-O in OO 209.5
Formed: C-O in N#CCC(=O)C=CCC(=O)O 459.3, H-O in O 496.4
ΔH = 585.2 - 955.7 = -370.5 kJ/mol